Calculated conformers (isolated molecules, atoms numbered as in the SMILES, hydrogens last, machine-learned potential, ±0.4 kJ/mol):

**CC(=O)[C@H]1CC[C@H](C)[C@H](NN)O1**

conformer	shape	ΔE (kJ/mol)
1	C1-C2-C4-C5 -166°; C7-C9-N10-N11 174°; C9-N10-N11-H27 82°; C2 on C4 axial; C8 on C7 axial; N10 on C9 equatorial	0.00
2	C1-C2-C4-C5 51°; C7-C9-N10-N11 177°; C9-N10-N11-H27 -86°; C2 on C4 axial; C8 on C7 axial; N10 on C9 equatorial	5.20
3	C1-C2-C4-C5 68°; C7-C9-N10-N11 177°; C9-N10-N11-H27 -89°	14.43
4	C1-C2-C4-C5 -148°; C7-C9-N10-N11 175°; C9-N10-N11-H27 83°	14.54
5	C1-C2-C4-C5 58°; C7-C9-N10-N11 170°; C9-N10-N11-H27 76°; C2 on C4 axial; C8 on C7 axial; N10 on C9 equatorial	15.07

**CC(=O)[C@H]1CC[C@H](C)[C@@H](NN)O1**

conformer	shape	ΔE (kJ/mol)
1	C1-C2-C4-C5 -107°; C7-C9-N10-N11 178°; C9-N10-N11-H27 -30°; C2 on C4 equatorial; C8 on C7 equatorial; N10 on C9 equatorial	0.00
2	C1-C2-C4-C5 -144°; C7-C9-N10-N11 177°; C9-N10-N11-H27 -31°; C2 on C4 equatorial; C8 on C7 equatorial; N10 on C9 equatorial	0.41
3	C1-C2-C4-C5 -105°; C7-C9-N10-N11 68°; C9-N10-N11-H27 -88°; C2 on C4 equatorial; C8 on C7 equatorial; N10 on C9 equatorial	2.74
4	C1-C2-C4-C5 -118°; C7-C9-N10-N11 -175°; C9-N10-N11-H27 161°; C2 on C4 equatorial; C8 on C7 equatorial; N10 on C9 equatorial	2.90
5	C1-C2-C4-C5 -103°; C7-C9-N10-N11 61°; C9-N10-N11-H27 -161°; C2 on C4 equatorial; C8 on C7 equatorial; N10 on C9 equatorial	4.46

**CC(=O)[C@H]1CC[C@@H](C)[C@H](NN)O1**

conformer	shape	ΔE (kJ/mol)
1	C1-C2-C4-C5 -118°; C7-C9-N10-N11 167°; C9-N10-N11-H27 84°; C2 on C4 equatorial; C8 on C7 axial; N10 on C9 axial	0.00
2	C1-C2-C4-C5 -102°; C7-C9-N10-N11 71°; C9-N10-N11-H27 88°; C2 on C4 equatorial; C8 on C7 axial; N10 on C9 axial	6.99
3	C1-C2-C4-C5 -141°; C7-C9-N10-N11 72°; C9-N10-N11-H27 -88°; C2 on C4 equatorial; C8 on C7 axial; N10 on C9 axial	7.97
4	C1-C2-C4-C5 -98°; C7-C9-N10-N11 -69°; C9-N10-N11-H27 -86°	9.38
5	C1-C2-C4-C5 -161°; C7-C9-N10-N11 162°; C9-N10-N11-H27 -35°	9.41

**O=C(CC1CCC1)NCCCO**

conformer	shape	ΔE (kJ/mol)
1	O1-C2-C3-C4 -53°; C2-C3-C4-C5 -74°; O1-C2-N8-C9 -2°; C2-N8-C9-C10 93°; N8-C9-C10-C11 -61°; hydrogen bond O12-H···O1 1.92 Å	0.00
2	O1-C2-C3-C4 59°; C2-C3-C4-C5 68°; O1-C2-N8-C9 -5°; C2-N8-C9-C10 -76°; N8-C9-C10-C11 -52°	14.17
3	O1-C2-C3-C4 -41°; C2-C3-C4-C5 -174°; O1-C2-N8-C9 -2°; C2-N8-C9-C10 -128°; N8-C9-C10-C11 -67°; hydrogen bond N8-H···O12 2.19 Å	15.82
4	O1-C2-C3-C4 -55°; C2-C3-C4-C5 -176°; O1-C2-N8-C9 -3°; C2-N8-C9-C10 -77°; N8-C9-C10-C11 -56°	15.87
5	O1-C2-C3-C4 -75°; C2-C3-C4-C5 57°; O1-C2-N8-C9 0°; C2-N8-C9-C10 -79°; N8-C9-C10-C11 177°	19.35

**CN(C)[C@H]1C[C@@H]1c1ccncc1**

conformer	shape	ΔE (kJ/mol)
1	C1-N2-C4-C5 -153°; C5-C6-C7-C8 -128°	0.00
2	C1-N2-C4-C5 -148°; C5-C6-C7-C8 -28°	7.61
3	C1-N2-C4-C5 -47°; C5-C6-C7-C8 -30°	13.00
4	C1-N2-C4-C5 -47°; C5-C6-C7-C8 -132°	17.22

**CC[C@H](Cl)CC[S@](C)=O**

conformer	shape	ΔE (kJ/mol)
1	C1-C2-C3-Cl4 -63°; C2-C3-C5-C6 -179°; C3-C5-C6-S7 63°; C5-C6-S7-C8 171°	0.00
2	C1-C2-C3-Cl4 -173°; C2-C3-C5-C6 -179°; C3-C5-C6-S7 63°; C5-C6-S7-C8 170°	2.35
3	C1-C2-C3-Cl4 -63°; C2-C3-C5-C6 -178°; C3-C5-C6-S7 162°; C5-C6-S7-C8 65°	3.25
4	C1-C2-C3-Cl4 -63°; C2-C3-C5-C6 -178°; C3-C5-C6-S7 175°; C5-C6-S7-C8 173°	4.93
5	C1-C2-C3-Cl4 -63°; C2-C3-C5-C6 -172°; C3-C5-C6-S7 84°; C5-C6-S7-C8 78°	5.07